Computed conformers of NC(=O)CP (isolated molecules, atoms numbered as in the SMILES, hydrogens last, machine-learned potential, ±0.1 kcal/mol):

| conformer | shape | relative energy (kcal/mol) |
| --- | --- | --- |
| 1 | H6-N1-C2-O3 -7°; N1-C2-C4-P5 -99°; C2-C4-P5-H10 50° | 0.00 |
| 2 | H6-N1-C2-O3 -9°; N1-C2-C4-P5 -56°; C2-C4-P5-H10 -168° | 0.71 |
| 3 | H6-N1-C2-O3 4°; N1-C2-C4-P5 177°; C2-C4-P5-H10 -48° | 1.34 |